Computed bond dissociation enthalpy by substituent (isolated molecules, 298.15 K, from a machine-learned potential, ±0.6 kcal/mol):

substituent,molecule,product,bond dissociation enthalpy (kcal/mol)
carbamoyl,NC(=O)c1ccc2ccc(CO)cc2n1,NC(=O)c1ccc2c[c]c(CO)cc2n1 + [H],113.5
acetyl,CC(=O)c1ccc2ccc(CO)cc2n1,CC(=O)c1ccc2c[c]c(CO)cc2n1 + [H],113.6
methyl,Cc1ccc2ccc(CO)cc2n1,Cc1ccc2c[c]c(CO)cc2n1 + [H],113.8
vinyl,C=Cc1ccc2ccc(CO)cc2n1,C=Cc1ccc2c[c]c(CO)cc2n1 + [H],113.8
ethyl,CCc1ccc2ccc(CO)cc2n1,CCc1ccc2c[c]c(CO)cc2n1 + [H],113.8
isopropyl,CC(C)c1ccc2ccc(CO)cc2n1,CC(C)c1ccc2c[c]c(CO)cc2n1 + [H],113.8
tert-butyl,CC(C)(C)c1ccc2ccc(CO)cc2n1,CC(C)(C)c1ccc2c[c]c(CO)cc2n1 + [H],113.8
cyclopropyl,OCc1ccc2ccc(C3CC3)nc2c1,OCc1[c]cc2ccc(C3CC3)nc2c1 + [H],113.8
ethynyl,C#Cc1ccc2ccc(CO)cc2n1,C#Cc1ccc2c[c]c(CO)cc2n1 + [H],113.8
aminomethyl,NCc1ccc2ccc(CO)cc2n1,NCc1ccc2c[c]c(CO)cc2n1 + [H],113.9
dimethylamino,CN(C)c1ccc2ccc(CO)cc2n1,CN(C)c1ccc2c[c]c(CO)cc2n1 + [H],113.9
amino,Nc1ccc2ccc(CO)cc2n1,Nc1ccc2c[c]c(CO)cc2n1 + [H],113.9
acetamido,CC(=O)Nc1ccc2ccc(CO)cc2n1,CC(=O)Nc1ccc2c[c]c(CO)cc2n1 + [H],114.0
methoxy,COc1ccc2ccc(CO)cc2n1,COc1ccc2c[c]c(CO)cc2n1 + [H],114.0
chloro,OCc1ccc2ccc(Cl)nc2c1,OCc1[c]cc2ccc(Cl)nc2c1 + [H],114.0
bromo,OCc1ccc2ccc(Br)nc2c1,OCc1[c]cc2ccc(Br)nc2c1 + [H],114.0
methylsulfonyl,CS(=O)(=O)c1ccc2ccc(CO)cc2n1,CS(=O)(=O)c1ccc2c[c]c(CO)cc2n1 + [H],114.0
cyano,N#Cc1ccc2ccc(CO)cc2n1,N#Cc1ccc2c[c]c(CO)cc2n1 + [H],114.0
fluoro,OCc1ccc2ccc(F)nc2c1,OCc1[c]cc2ccc(F)nc2c1 + [H],114.0
nitro,O=[N+]([O-])c1ccc2ccc(CO)cc2n1,O=[N+]([O-])c1ccc2c[c]c(CO)cc2n1 + [H],114.1